# Enthalpies of isomers, computed (gas phase, 298.15 K, from a machine-learned potential, ±0.8 kJ/mol)

## C7H12ClN

isomer: relative enthalpy (kJ/mol)
- NC/C=C\[C@@H]1C[C@@H]1CCl: 4
- NC/C=C/[C@@H]1C[C@@H]1CCl: 0
- NC/C=C\[C@@H]1C[C@H]1CCl: 2
- NC/C=C/[C@@H]1C[C@H]1CCl: 0

## C5H11NO3S

- C/N=C(/CS(C)(=O)=O)OC: 11
- C/N=C(\CS(C)(=O)=O)OC: 0